Relaxed molecules, calculated positions (Å). Atoms in the order of the SMILES, hydrogens last

## C=C(C)/C=N/OC(=O)CC(F)(F)F

Positions:
C1 -2.573 2.882 -0.084
C2 -1.944 1.700 -0.104
C3 -2.643 0.395 -0.321
C4 -0.499 1.692 0.094
N5 0.137 0.583 0.075
O6 1.511 0.840 0.283
C7 2.290 -0.284 0.285
O8 3.463 -0.150 0.456
C9 1.576 -1.594 0.066
C10 2.514 -2.775 0.084
F11 3.142 -2.911 1.250
F12 1.807 -3.898 -0.119
F13 3.432 -2.710 -0.879
H14 -3.642 2.949 -0.228
H15 -2.030 3.804 0.074
H16 -2.488 -0.272 0.527
H17 -2.246 -0.112 -1.200
H18 -3.709 0.555 -0.456
H19 0.027 2.629 0.252
H20 0.821 -1.742 0.835
H21 1.054 -1.581 -0.888

## COc1ccc([C@@H]2O[C@H]2B(O)O)cc1

Positions:
C1 -4.419 0.466 -1.437
O2 -3.861 0.520 -0.140
C3 -2.506 0.459 -0.048
C4 -1.648 0.333 -1.138
C5 -0.272 0.282 -0.928
C6 0.259 0.358 0.353
C7 1.721 0.285 0.584
O8 2.566 0.612 -0.513
C9 2.559 -0.765 -0.041
B10 3.904 -1.184 0.649
O11 4.097 -2.470 1.034
O12 4.850 -0.236 0.872
C13 -0.612 0.494 1.436
C14 -1.981 0.539 1.242
H15 -4.074 1.300 -2.050
H16 -4.174 -0.475 -1.934
H17 -5.493 0.535 -1.303
H18 -2.031 0.281 -2.146
H19 0.397 0.202 -1.773
H20 2.056 0.688 1.535
H21 2.025 -1.440 -0.700
H22 4.950 -2.596 1.454
H23 4.568 0.598 0.479
H24 -0.214 0.566 2.439
H25 -2.663 0.644 2.073

## CO[SiH2]OCOC(F)(F)F

Positions:
C1 2.055 0.757 -1.059
O2 0.994 1.687 -0.900
Si3 0.018 1.779 0.393
O4 -1.371 0.924 0.155
C5 -1.415 -0.280 -0.513
O6 -0.425 -1.199 -0.024
C7 -0.805 -1.978 1.004
F8 -1.801 -2.803 0.666
F9 0.234 -2.708 1.370
F10 -1.225 -1.278 2.058
H11 2.392 0.370 -0.097
H12 2.882 1.264 -1.549
H13 1.730 -0.078 -1.677
H14 -0.426 3.163 0.564
H15 0.731 1.257 1.572
H16 -1.162 -0.162 -1.564
H17 -2.405 -0.714 -0.397

## CC(=O)N[C@@H]1[C@@H]2[C@H]1[C@H]2[N+](=O)[O-]

Positions:
C1 -0.702 -2.905 1.913
C2 -0.306 -2.267 0.606
O3 -0.076 -2.920 -0.392
N4 -0.223 -0.902 0.625
C5 0.148 -0.154 -0.526
C6 0.926 1.097 -0.293
C7 -0.517 1.169 -0.715
C8 0.541 1.808 -1.535
N9 0.586 3.283 -1.443
O10 0.898 3.874 -2.463
O11 0.314 3.804 -0.373
H12 -0.904 -2.184 2.702
H13 0.100 -3.568 2.228
H14 -1.588 -3.512 1.744
H15 -0.426 -0.411 1.478
H16 0.359 -0.804 -1.366
H17 1.424 1.480 0.579
H18 -1.370 1.619 -0.240
H19 0.816 1.494 -2.532

## COC(=O)C/C=C/OO

Positions:
C1 2.479 -1.358 -1.872
O2 1.628 -0.236 -1.617
C3 0.671 -0.463 -0.702
O4 0.525 -1.516 -0.138
C5 -0.178 0.770 -0.504
C6 -1.226 0.580 0.542
C7 -1.284 1.370 1.608
O8 -2.169 1.324 2.649
O9 -3.127 0.269 2.437
H10 3.008 -1.644 -0.968
H11 1.895 -2.204 -2.225
H12 3.175 -1.028 -2.635
H13 -0.621 1.006 -1.475
H14 0.486 1.601 -0.265
H15 -1.938 -0.220 0.416
H16 -0.599 2.188 1.791
H17 -2.727 -0.439 2.958

## COC(=O)CO/C=C/[C@@H]1CO1

Positions:
C1 0.020 -2.531 -1.655
O2 0.772 -1.841 -0.648
C3 0.233 -1.889 0.569
O4 -0.778 -2.483 0.848
C5 1.073 -1.158 1.601
O6 1.792 -0.062 1.097
C7 1.046 1.006 0.714
C8 -0.281 1.132 0.774
C9 -0.947 2.368 0.301
C10 -1.075 2.682 -1.126
O11 -0.115 3.354 -0.305
H12 0.577 -2.396 -2.574
H13 -0.974 -2.102 -1.739
H14 -0.064 -3.585 -1.404
H15 0.411 -0.868 2.418
H16 1.813 -1.859 1.980
H17 1.668 1.799 0.330
H18 -0.927 0.356 1.163
H19 -1.699 2.781 0.966
H20 -0.652 1.991 -1.842
H21 -1.892 3.305 -1.471

## C=CCO/C=C\C(C)C

Positions:
C1 0.879 -2.572 -3.078
C2 0.061 -2.404 -2.042
C3 0.521 -2.425 -0.619
O4 0.113 -1.264 0.097
C5 0.750 -0.118 -0.287
C6 0.456 1.067 0.248
C7 -0.587 1.310 1.295
C8 -1.669 2.249 0.770
C9 0.049 1.882 2.562
H10 1.941 -2.722 -2.933
H11 0.512 -2.574 -4.095
H12 -0.999 -2.245 -2.197
H13 1.608 -2.536 -0.573
H14 0.068 -3.255 -0.081
H15 1.510 -0.236 -1.049
H16 1.025 1.918 -0.111
H17 -1.047 0.351 1.541
H18 -2.427 2.431 1.533
H19 -1.235 3.213 0.491
H20 -2.157 1.833 -0.110
H21 -0.708 2.056 3.328
H22 0.799 1.204 2.965
H23 0.534 2.835 2.347

## C=C[C@@H](CCl)S/C=C/C(C)C

Positions:
C1 0.784 2.237 -2.280
C2 0.692 2.733 -1.048
C3 1.411 2.163 0.127
C4 2.156 3.212 0.933
Cl5 3.444 3.969 -0.041
S6 0.223 1.417 1.310
C7 -0.407 0.109 0.326
C8 -0.602 -1.119 0.813
C9 -1.259 -2.230 0.052
C10 -0.326 -3.435 -0.033
C11 -2.579 -2.619 0.716
H12 0.235 2.670 -3.103
H13 1.421 1.389 -2.495
H14 0.049 3.582 -0.844
H15 2.106 1.385 -0.188
H16 1.486 4.007 1.253
H17 2.631 2.767 1.802
H18 -0.699 0.371 -0.685
H19 -0.290 -1.343 1.829
H20 -1.469 -1.872 -0.960
H21 -0.081 -3.796 0.967
H22 0.605 -3.178 -0.535
H23 -0.799 -4.252 -0.579
H24 -2.404 -2.955 1.740
H25 -3.061 -3.432 0.173
H26 -3.265 -1.773 0.753